**Electron affinities of radicals (computed, isolated molecules, 298.15 K, ±0.02 eV)**

| radical | anion | electron affinity (eV) |
| --- | --- | --- |
| [CH2]C(=O)c1ccc(N)o1 | [CH2-]C(=O)c1ccc(N)o1 | 1.900 |
| [CH2]C(=O)Nc1ccco1 | [CH2-]C(=O)Nc1ccco1 | 1.920 |
| [CH2]C(=O)c1ccco1 | [CH2-]C(=O)c1ccco1 | 2.048 |
| CC(=O)c1ccc([NH])o1 | CC(=O)c1ccc([NH-])o1 | 2.102 |
| [CH2]C(=O)c1ccc(F)o1 | [CH2-]C(=O)c1ccc(F)o1 | 2.175 |
| C=Cc1ccc([S])o1 | C=Cc1ccc([S-])o1 | 2.245 |
| [CH2]C(=O)Oc1ccco1 | [CH2-]C(=O)Oc1ccco1 | 2.264 |
| CC(=O)[N]c1ccco1 | CC(=O)[N-]c1ccco1 | 2.403 |
| [C]#Cc1ccc(OC)o1 | [C-]#Cc1ccc(OC)o1 | 2.734 |
| [C]#Cc1ccc(Cl)o1 | [C-]#Cc1ccc(Cl)o1 | 3.223 |